**Conformers (computed, isolated molecules, atoms numbered as in the SMILES, hydrogens last, machine-learned potential, ±0.004 eV)**

**FC(F)(F)O[C@@H]1CC[C@@H]2SC[C@H]3CCCC[C@H]3[C@@H]2C1**

| conformer | shape | relative energy (eV) |
| --- | --- | --- |
| 1 | F1-C2-O5-C6 -56°; C2-O5-C6-C7 -135°; O5 on C6 equatorial; S10 on C9 axial; C17 on C18 equatorial; C8 on C9 equatorial; C13 on C12 equatorial; C16 on C17 axial; C19 on C18 axial; C11 on C12 axial; C18 on C17 equatorial | 0.000 |
| 2 | F1-C2-O5-C6 178°; C2-O5-C6-C7 -105°; O5 on C6 equatorial; S10 on C9 axial; C17 on C18 equatorial; C8 on C9 equatorial; C13 on C12 equatorial; C16 on C17 axial; C19 on C18 axial; C11 on C12 axial; C18 on C17 equatorial | 0.001 |
| 3 | F1-C2-O5-C6 -42°; C2-O5-C6-C7 -66°; O5 on C6 equatorial; S10 on C9 axial; C17 on C18 equatorial; C8 on C9 equatorial; C13 on C12 equatorial; C16 on C17 axial; C19 on C18 axial; C11 on C12 axial; C18 on C17 equatorial | 0.038 |
| 4 | F1-C2-O5-C6 75°; C2-O5-C6-C7 86°; O5 on C6 equatorial; S10 on C9 axial; C17 on C18 equatorial; C8 on C9 equatorial; C13 on C12 equatorial; C16 on C17 axial; C19 on C18 axial; C11 on C12 axial; C18 on C17 equatorial | 0.123 |

**FC(F)(F)O[C@@H]1CC[C@@H]2SC[C@H]3CCCC[C@H]3[C@H]2C1**

| conformer | shape | relative energy (eV) |
| --- | --- | --- |
| 1 | F1-C2-O5-C6 -57°; C2-O5-C6-C7 -137°; O5 on C6 axial; S10 on C9 equatorial; C17 on C18 equatorial; C8 on C9 equatorial; C13 on C12 equatorial; C16 on C17 axial; C19 on C18 equatorial; C11 on C12 axial; C18 on C17 equatorial | 0.000 |
| 2 | F1-C2-O5-C6 -62°; C2-O5-C6-C7 -107°; O5 on C6 axial; S10 on C9 equatorial; C17 on C18 equatorial; C8 on C9 equatorial; C13 on C12 equatorial; C16 on C17 axial; C19 on C18 equatorial; C11 on C12 axial; C18 on C17 equatorial | 0.000 |
| 3 | F1-C2-O5-C6 -79°; C2-O5-C6-C7 -173°; O5 on C6 axial; S10 on C9 equatorial; C17 on C18 equatorial; C8 on C9 equatorial; C13 on C12 equatorial; C16 on C17 axial; C19 on C18 equatorial; C11 on C12 axial; C18 on C17 equatorial | 0.019 |
| 4 | F1-C2-O5-C6 -162°; C2-O5-C6-C7 -67°; O5 on C6 axial; S10 on C9 equatorial; C17 on C18 equatorial; C8 on C9 equatorial; C13 on C12 equatorial; C16 on C17 axial; C19 on C18 equatorial; C11 on C12 axial; C18 on C17 equatorial | 0.029 |
| 5 | F1-C2-O5-C6 -177°; C2-O5-C6-C7 -139° | 0.245 |

**FC(F)(F)O[C@@H]1CC[C@H]2SC[C@@H]3CCCC[C@H]3[C@H]2C1**

| conformer | shape | relative energy (eV) |
| --- | --- | --- |
| 1 | F1-C2-O5-C6 64°; C2-O5-C6-C7 -143° | 0.000 |
| 2 | F1-C2-O5-C6 80°; C2-O5-C6-C7 -66° | 0.059 |
| 3 | F1-C2-O5-C6 165°; C2-O5-C6-C7 40° | 0.126 |
| 4 | F1-C2-O5-C6 -57°; C2-O5-C6-C7 -132° | 0.173 |

**FC(F)(F)O[C@@H]1CC[C@@H]2SCc3c(coc3Br)[C@@H]2C1**

| conformer | shape | relative energy (eV) |
| --- | --- | --- |
| 1 | F1-C2-O5-C6 63°; C2-O5-C6-C7 -134°; O5 on C6 equatorial; S10 on C9 axial; C13 on C18 equatorial | 0.000 |
| 2 | F1-C2-O5-C6 178°; C2-O5-C6-C7 -104°; O5 on C6 equatorial; S10 on C9 axial; C13 on C18 equatorial | 0.002 |
| 3 | F1-C2-O5-C6 -164°; C2-O5-C6-C7 -67°; O5 on C6 equatorial; S10 on C9 axial; C13 on C18 equatorial | 0.038 |
| 4 | F1-C2-O5-C6 -80°; C2-O5-C6-C7 -173°; O5 on C6 equatorial; S10 on C9 axial; C13 on C18 equatorial | 0.038 |
| 5 | F1-C2-O5-C6 63°; C2-O5-C6-C7 -142°; O5 on C6 axial; S10 on C9 equatorial; C13 on C18 axial | 0.060 |

**FC(F)(F)O[C@@H]1CC[C@H]2SCc3c(coc3Br)[C@@H]2C1**

| conformer | shape | relative energy (eV) |
| --- | --- | --- |
| 1 | F1-C2-O5-C6 62°; C2-O5-C6-C7 -136°; O5 on C6 equatorial; S10 on C9 equatorial; C13 on C18 equatorial | 0.000 |
| 2 | F1-C2-O5-C6 58°; C2-O5-C6-C7 -108°; O5 on C6 equatorial; S10 on C9 equatorial; C13 on C18 equatorial | 0.002 |
| 3 | F1-C2-O5-C6 163°; C2-O5-C6-C7 -172°; O5 on C6 equatorial; S10 on C9 equatorial; C13 on C18 equatorial | 0.033 |
| 4 | F1-C2-O5-C6 -43°; C2-O5-C6-C7 -67°; O5 on C6 equatorial; S10 on C9 equatorial; C13 on C18 equatorial | 0.037 |
| 5 | F1-C2-O5-C6 -47°; C2-O5-C6-C7 87°; O5 on C6 equatorial; S10 on C9 equatorial; C13 on C18 equatorial | 0.124 |

**FC(F)(F)O[C@@H]1CC[C@@H]2Sc3c[nH]nc3[C@@H]2C1**

| conformer | shape | relative energy (eV) |
| --- | --- | --- |
| 1 | F1-C2-O5-C6 -63°; C2-O5-C6-C7 -103°; O5 on C6 equatorial; S10 on C9 axial; C15 on C16 equatorial | 0.000 |
| 2 | F1-C2-O5-C6 63°; C2-O5-C6-C7 -136°; O5 on C6 equatorial; S10 on C9 axial; C15 on C16 equatorial | 0.002 |
| 3 | F1-C2-O5-C6 80°; C2-O5-C6-C7 -66°; O5 on C6 equatorial; S10 on C9 axial; C15 on C16 equatorial | 0.035 |
| 4 | F1-C2-O5-C6 -79°; C2-O5-C6-C7 -172°; O5 on C6 equatorial; S10 on C9 axial; C15 on C16 equatorial | 0.038 |
| 5 | F1-C2-O5-C6 -74°; C2-O5-C6-C7 42°; O5 on C6 equatorial; S10 on C9 axial; C15 on C16 equatorial | 0.125 |